# Proton affinities (calculated, gas phase, 298.15 K, machine-learned potential, ±0.5 kcal/mol)

## OCCOCc1ccccc1

| ion formed | atom | proton affinity (kcal/mol) |
| --- | --- | --- |
| OCC[OH+]Cc1ccccc1 | O | 204.8 |

## OCOCC1CC1

| ion formed | atom | proton affinity (kcal/mol) |
| --- | --- | --- |
| OC[OH+]CC1CC1 | O | 196.9 |

## OCOCO

| ion formed | atom | proton affinity (kcal/mol) |
| --- | --- | --- |
| OCOC[OH2+] | O | 192.0 |
| OC[OH+]CO | O | 188.1 |

## OCOCS

| ion formed | atom | proton affinity (kcal/mol) |
| --- | --- | --- |
| OC[OH+]CS | O | 188.3 |
| OCOC[SH2+] | S | 186.8 |

## SCOCBr

| ion formed | atom | proton affinity (kcal/mol) |
| --- | --- | --- |
| [SH2+]COCBr | S | 185.0 |
| SC[OH+]CBr | O | 179.4 |

## SCOCc1ccccc1

| ion formed | atom | proton affinity (kcal/mol) |
| --- | --- | --- |
| SC[OH+]Cc1ccccc1 | O | 196.4 |
| [SH2+]COCc1ccccc1 | S | 196.3 |

## c1ccc(COCc2ccccc2)cc1

| ion formed | atom | proton affinity (kcal/mol) |
| --- | --- | --- |
| c1ccc(C[OH+]Cc2ccccc2)cc1 | O | 204.2 |

## c1ccc(COCc2ccncc2)cc1

| ion formed | atom | proton affinity (kcal/mol) |
| --- | --- | --- |
| c1ccc(COCc2cc[nH+]cc2)cc1 | N | 229.4 |
| c1ccc(C[OH+]Cc2ccncc2)cc1 | O | 198.0 |